**Bonds broken and formed, calculated (isolated molecules, 298.15 K, bond dissociation enthalpies in kJ/mol, ±2 kJ/mol)**

CC(=O)C1CCC(C(N)=O)C1 + O → NC(=O)C1CCC(O)C1 + CC=O; broken C-C in CC(=O)C1CCC(C(N)=O)C1 347.5, O-H in O 496.4; formed C-O in NC(=O)C1CCC(O)C1 406.6, C-H in CC=O 372.9; ΔH 843.9 - 779.5 = 64.4 kJ/mol